Calculated bonds broken and formed (gas phase, 298.15 K, bond dissociation enthalpies in kJ/mol, from a machine-learned potential, ±2 kJ/mol)

O=C(CC1CC1)OO + C → CC1CC1 + CC(=O)OO; broken C-C in O=C(CC1CC1)OO 397, C-H in C 438; formed C-C in CC1CC1 412, C-H in CC(=O)OO 414; ΔH 835 - 826 = 9 kJ/mol